Addition of hydrogen cyanide to the carbonyl group with C#N by substituent, computed (isolated molecules, 298.15 K, from a machine-learned potential, ±0.8 kcal/mol)

substituent	molecule	product	reaction enthalpy (kcal/mol)
amino	NCC(=O)CCc1ccccc1	N#CC(O)(CN)CCc1ccccc1	-13.8
acetamido	CC(=O)NCC(=O)CCc1ccccc1	CC(=O)NCC(O)(C#N)CCc1ccccc1	-13.7
nitro	O=C(CCc1ccccc1)C[N+](=O)[O-]	N#CC(O)(CCc1ccccc1)C[N+](=O)[O-]	-12.6
mercapto	O=C(CS)CCc1ccccc1	N#CC(O)(CS)CCc1ccccc1	-12.5
vinyl	C=CCC(=O)CCc1ccccc1	C=CCC(O)(C#N)CCc1ccccc1	-12.3
carbamoyl	NC(=O)CC(=O)CCc1ccccc1	N#CC(O)(CCc1ccccc1)CC(N)=O	-12.2
azido	[N-]=[N+]=NCC(=O)CCc1ccccc1	N#CC(O)(CCc1ccccc1)CN=[N+]=[N-]	-11.2
trifluoromethyl	O=C(CCc1ccccc1)CC(F)(F)F	N#CC(O)(CCc1ccccc1)CC(F)(F)F	-10.5